# Bond dissociation enthalpies (calculated, gas phase, 298.15 K, some bonds left out, machine-learned potential, ±2 kJ/mol)

## C=CCC(=NO)c1ccc(C)cc1

bond: radicals formed; bond dissociation enthalpy (kJ/mol)
C-H: C=CCC(=NO)c1c[c]c(C)cc1 + [H]; 471
C-H: C=CCC(=NO)c1[c]cc(C)cc1 + [H]; 467
C-C: C=CC[C]=NO + Cc1cc[c]cc1; 465
C-H: [CH]=CCC(=NO)c1ccc(C)cc1 + [H]; 465
C-H: C=[C]CC(=NO)c1ccc(C)cc1 + [H]; 452
C-C: C=CCC(=NO)c1cc[c]cc1 + [CH3]; 433
C-H: [CH2]c1ccc(C(CC=C)=NO)cc1 + [H]; 370
C-C: [CH]=C + [CH2]C(=NO)c1ccc(C)cc1; 369
O-H: C=CCC(=N[O])c1ccc(C)cc1 + [H]; 350
C-H: C=C[CH]C(=NO)c1ccc(C)cc1 + [H]; 333
N-O: C=CCC(=[N])c1ccc(C)cc1 + [OH]; 263

## C=CCC(=NO)c1ccc(N)cc1

C-H: C=CCC(=NO)c1c[c]c(N)cc1 + [H]; 473
C-C: C=CC[C]=NO + Nc1cc[c]cc1; 470
C-H: C=CCC(=NO)c1[c]cc(N)cc1 + [H]; 467
C-H: [CH]=CCC(=NO)c1ccc(N)cc1 + [H]; 465
C-H: C=[C]CC(=NO)c1ccc(N)cc1 + [H]; 451
C-N: C=CCC(=NO)c1cc[c]cc1 + [NH2]; 438
N-H: C=CCC(=NO)c1ccc([NH])cc1 + [H]; 376
C-C: [CH]=C + [CH2]C(=NO)c1ccc(N)cc1; 370
O-H: C=CCC(=N[O])c1ccc(N)cc1 + [H]; 352
C-H: C=C[CH]C(=NO)c1ccc(N)cc1 + [H]; 347
C-C: [CH2]C=C + Nc1ccc([C]=NO)cc1; 332
N-O: C=CCC(=[N])c1ccc(N)cc1 + [OH]; 262